One bond to hydrogen stretched or pressed: calculated positions (Å) and forces (eV/Å, ±0.009); atoms in the order of the SMILES, hydrogens last

molecule,bond,relaxed length (Å),length (Å),"force on H, away from its neighbour (eV/Å)",energy above the relaxed shape (eV)
C=C[C@H](OC/C=C/C#CC)SC,C7–H20,1.09,1.30,-4.06,0.54
N#Cc1ccc([C@H](O)[C@H](O)C[SiH3])cc1,C5–H16,1.09,1.30,-4.28,0.56
CC#CCC(=O)/N=C\c1ccc(C#N)cc1,C1–H17,1.08,1.19,-2.66,0.16
C=C[C@H](N/C=C\[SiH3])C(=O)O,Si7–H18,1.48,1.30,4.76,0.37
CC(C)[C@H](CN)CCC#N,C5–H20,1.08,1.19,-2.60,0.16
N/C=N\CCC(=O)O,C4–H12,1.09,0.96,6.35,0.37

C=C[C@H](OC/C=C/C#CC)SC

C1: at (1.26, -3.47, -0.46); force (-0.02, -0.03, 0.01)
C2: at (1.60, -2.23, -0.80); force (0.02, 0.04, -0.01)
C3: at (0.65, -1.09, -0.90); force (0.00, 0.01, 0.00)
O4: at (-0.62, -1.49, -0.45); force (0.01, 0.00, 0.00)
C5: at (-1.54, -0.42, -0.26); force (-0.01, -0.06, -0.01)
C6: at (-1.13, 0.47, 0.86); force (-0.04, 0.16, -0.31)
C7: at (-0.89, 1.78, 0.70); force (-0.29, 1.47, -3.17)
C8: at (-0.51, 2.66, 1.75); force (-0.05, 0.01, -0.23)
C9: at (-0.18, 3.42, 2.63); force (0.00, -0.01, -0.01)
C10: at (0.22, 4.33, 3.70); force (-0.02, 0.01, -0.01)
S11: at (0.63, -0.44, -2.62); force (0.00, 0.00, 0.00)
C12: at (0.04, -1.91, -3.47); force (0.02, 0.00, 0.02)
H13: at (2.00, -4.26, -0.41); force (0.00, 0.00, 0.00)
H14: at (0.23, -3.72, -0.22); force (0.01, 0.00, 0.00)
H15: at (2.63, -1.99, -1.04); force (0.00, 0.00, 0.00)
H16: at (1.02, -0.24, -0.32); force (-0.01, -0.01, -0.01)
H17: at (-1.64, 0.15, -1.19); force (0.01, 0.02, 0.02)
H18: at (-2.48, -0.91, -0.04); force (-0.01, 0.00, 0.01)
H19: at (-1.01, 0.02, 1.84); force (0.01, 0.05, 0.01)
H20: at (-1.01, 2.30, -0.49); force (0.38, -1.64, 3.69)
H21: at (-0.66, 4.76, 4.18); force (0.00, 0.00, 0.00)
H22: at (0.83, 5.14, 3.32); force (0.00, -0.01, 0.00)
H23: at (0.79, 3.80, 4.47); force (0.01, -0.01, 0.01)
H24: at (0.80, -2.69, -3.46); force (-0.01, 0.00, 0.00)
H25: at (-0.87, -2.28, -3.00); force (-0.01, 0.00, 0.00)
H26: at (-0.17, -1.62, -4.50); force (0.00, 0.01, -0.01)

N#Cc1ccc([C@H](O)[C@H](O)C[SiH3])cc1

N1: at (2.02, -3.31, 4.21); force (-0.01, 0.05, -0.06)
C2: at (1.80, -2.56, 3.36); force (0.00, -0.03, 0.07)
C3: at (1.54, -1.62, 2.30); force (0.01, -0.02, -0.06)
C4: at (0.98, -0.38, 2.59); force (-0.09, 0.16, 0.11)
C5: at (0.73, 0.52, 1.57); force (-1.53, 3.41, 0.79)
C6: at (1.03, 0.20, 0.25); force (-0.10, 0.22, 0.05)
C7: at (0.73, 1.15, -0.88); force (-0.01, 0.06, 0.01)
O8: at (1.07, 2.50, -0.54); force (0.02, -0.01, -0.03)
C9: at (-0.74, 1.22, -1.27); force (0.00, 0.03, 0.03)
O10: at (-1.52, 1.77, -0.22); force (-0.02, 0.01, -0.04)
C11: at (-1.34, -0.13, -1.62); force (-0.01, -0.02, -0.03)
Si12: at (-3.18, -0.01, -2.02); force (0.00, 0.00, 0.01)
C13: at (1.59, -1.05, -0.03); force (0.00, -0.02, 0.08)
C14: at (1.84, -1.96, 0.98); force (0.00, 0.01, 0.00)
H15: at (0.74, -0.13, 3.62); force (0.01, -0.01, 0.00)
H16: at (0.20, 1.68, 1.84); force (1.73, -3.81, -0.88)
H17: at (1.30, 0.84, -1.76); force (0.01, -0.01, -0.01)
H18: at (1.97, 2.52, -0.21); force (-0.02, 0.00, 0.00)
H19: at (-0.79, 1.87, -2.15); force (0.01, -0.01, 0.00)
H20: at (-1.13, 2.63, -0.02); force (0.00, -0.01, -0.01)
H21: at (-0.82, -0.55, -2.48); force (0.00, 0.00, 0.01)
H22: at (-1.21, -0.82, -0.78); force (0.01, -0.01, 0.01)
H23: at (-3.60, -1.25, -2.70); force (0.00, 0.00, 0.00)
H24: at (-4.00, 0.16, -0.80); force (0.00, 0.00, 0.00)
H25: at (-3.40, 1.13, -2.93); force (0.00, 0.00, 0.00)
H26: at (1.83, -1.31, -1.05); force (0.00, 0.01, -0.01)
H27: at (2.29, -2.92, 0.76); force (0.00, -0.01, 0.00)

CC#CCC(=O)/N=C\c1ccc(C#N)cc1

C1: at (-1.40, 2.34, -0.49); force (-1.06, 1.75, 1.18)
C2: at (0.00, 2.23, -0.10); force (-0.04, 0.06, 0.04)
C3: at (1.16, 2.13, 0.22); force (-0.05, 0.00, -0.02)
C4: at (2.56, 1.90, 0.59); force (0.02, 0.01, 0.04)
C5: at (2.82, 0.42, 0.82); force (-0.03, -0.01, 0.02)
O6: at (3.64, -0.21, 0.20); force (0.01, 0.00, 0.00)
N7: at (2.13, -0.09, 1.92); force (0.03, 0.01, -0.01)
C8: at (1.03, -0.72, 1.93); force (0.00, 0.00, 0.01)
C9: at (0.16, -1.09, 0.80); force (-0.02, -0.01, -0.01)
C10: at (-1.19, -1.33, 1.10); force (0.02, 0.01, 0.03)
C11: at (-2.09, -1.64, 0.09); force (-0.01, 0.00, 0.00)
C12: at (-1.64, -1.74, -1.22); force (-0.02, 0.00, -0.02)
C13: at (-2.57, -2.06, -2.27); force (0.03, 0.02, 0.03)
N14: at (-3.32, -2.31, -3.12); force (-0.03, -0.01, -0.03)
C15: at (-0.29, -1.55, -1.52); force (0.01, -0.01, 0.01)
C16: at (0.60, -1.22, -0.52); force (-0.01, 0.00, 0.00)
H17: at (-1.94, 3.23, 0.09); force (1.20, -1.98, -1.30)
H18: at (-1.92, 1.41, -0.26); force (-0.03, 0.08, 0.05)
H19: at (-1.49, 2.52, -1.56); force (-0.04, 0.09, 0.04)
H20: at (2.80, 2.44, 1.50); force (0.00, -0.01, -0.03)
H21: at (3.23, 2.23, -0.20); force (0.00, 0.00, -0.01)
H22: at (0.65, -1.01, 2.91); force (-0.01, 0.00, 0.00)
H23: at (-1.53, -1.25, 2.12); force (0.00, 0.00, -0.02)
H24: at (-3.14, -1.81, 0.32); force (0.01, 0.00, 0.00)
H25: at (0.05, -1.65, -2.54); force (0.00, 0.00, 0.00)
H26: at (1.65, -1.09, -0.75); force (0.01, 0.00, 0.00)

C=C[C@H](N/C=C\[SiH3])C(=O)O

C1: at (-1.58, 0.01, 2.54); force (-0.01, -0.01, 0.01)
C2: at (-0.71, -0.46, 1.66); force (-0.01, -0.02, 0.01)
C3: at (0.43, 0.36, 1.10); force (0.00, 0.00, 0.00)
N4: at (0.46, 0.41, -0.34); force (0.02, 0.01, 0.01)
C5: at (-0.65, 0.88, -1.01); force (-0.06, 0.01, -0.07)
C6: at (-0.98, 0.63, -2.30); force (-0.04, 0.06, 0.03)
Si7: at (-0.08, -0.49, -3.45); force (-2.74, 2.75, -2.38)
C8: at (1.74, -0.26, 1.56); force (0.02, -0.03, 0.00)
O9: at (2.39, -1.03, 0.91); force (-0.01, 0.02, 0.01)
O10: at (2.06, 0.12, 2.81); force (-0.01, -0.01, -0.01)
H11: at (-2.39, -0.61, 2.91); force (0.01, 0.01, -0.01)
H12: at (-1.51, 1.02, 2.92); force (0.00, 0.00, 0.00)
H13: at (-0.78, -1.47, 1.27); force (0.00, 0.01, 0.01)
H14: at (0.37, 1.37, 1.51); force (0.00, -0.01, -0.01)
H15: at (0.97, -0.35, -0.76); force (0.02, -0.01, 0.02)
H16: at (-1.26, 1.54, -0.41); force (0.00, 0.01, 0.01)
H17: at (-1.86, 1.15, -2.65); force (0.00, 0.02, 0.02)
H18: at (0.71, -1.28, -2.78); force (2.87, -2.89, 2.46)
H19: at (-1.03, -1.31, -4.22); force (-0.05, 0.02, -0.03)
H20: at (0.76, 0.26, -4.42); force (-0.02, 0.05, -0.04)
H21: at (2.86, -0.36, 3.04); force (0.01, 0.00, 0.00)

CC(C)[C@H](CN)CCC#N

C1: at (1.81, -1.64, -0.32); force (0.00, -0.01, -0.02)
C2: at (1.32, -0.19, -0.40); force (0.01, 0.05, 0.00)
C3: at (1.75, 0.41, -1.73); force (-0.01, -0.02, -0.01)
C4: at (-0.20, -0.10, -0.17); force (-0.11, 0.00, 0.01)
C5: at (-0.74, 1.31, -0.38); force (-2.27, -0.04, 0.20)
N6: at (-0.25, 2.22, 0.65); force (-0.14, -0.03, -0.03)
C7: at (-0.57, -0.65, 1.21); force (-0.01, 0.03, 0.01)
C8: at (-2.04, -0.44, 1.60); force (0.01, -0.05, 0.01)
C9: at (-2.95, -1.00, 0.60); force (0.01, 0.02, 0.02)
N10: at (-3.65, -1.44, -0.21); force (0.00, -0.01, 0.00)
H11: at (1.66, -2.08, 0.66); force (-0.01, 0.00, 0.01)
H12: at (2.87, -1.70, -0.55); force (0.00, 0.00, 0.00)
H13: at (1.28, -2.26, -1.05); force (0.01, 0.01, 0.01)
H14: at (1.82, 0.36, 0.41); force (0.00, -0.01, 0.00)
H15: at (1.57, 1.48, -1.78); force (0.00, 0.01, 0.00)
H16: at (2.82, 0.24, -1.90); force (0.01, 0.00, 0.00)
H17: at (1.21, -0.06, -2.56); force (0.00, 0.00, 0.00)
H18: at (-0.67, -0.73, -0.94); force (0.01, 0.00, 0.01)
H19: at (-0.50, 1.64, -1.40); force (-0.11, 0.01, -0.01)
H20: at (-1.93, 1.29, -0.32); force (2.59, 0.07, -0.18)
H21: at (0.75, 2.35, 0.57); force (0.03, -0.02, -0.02)
H22: at (-0.66, 3.14, 0.54); force (0.00, 0.00, 0.00)
H23: at (-0.35, -1.71, 1.25); force (0.00, -0.02, 0.00)
H24: at (0.03, -0.15, 1.97); force (0.00, -0.01, -0.01)
H25: at (-2.24, -0.93, 2.55); force (0.00, -0.01, 0.00)
H26: at (-2.26, 0.61, 1.72); force (0.00, 0.02, 0.00)

N/C=N\CCC(=O)O

N1: at (-1.44, -0.77, -1.60); force (0.02, 0.05, -0.01)
C2: at (-1.57, -1.22, -0.31); force (0.01, -0.05, 0.05)
N3: at (-1.30, -0.62, 0.78); force (-0.02, -0.11, -0.08)
C4: at (-0.79, 0.74, 0.73); force (3.10, -3.12, -4.17)
C5: at (0.68, 0.79, 1.11); force (0.05, -0.06, -0.10)
C6: at (1.59, 0.32, 0.01); force (0.00, 0.02, 0.02)
O7: at (1.30, 0.24, -1.16); force (0.00, 0.01, 0.00)
O8: at (2.82, 0.04, 0.46); force (0.02, -0.01, 0.02)
H9: at (-1.54, -1.48, -2.30); force (0.00, -0.02, -0.02)
H10: at (-0.66, -0.15, -1.77); force (-0.02, -0.02, 0.01)
H11: at (-2.02, -2.21, -0.22); force (0.00, 0.01, 0.00)
H12: at (-1.28, 1.25, 1.38); force (-3.22, 3.33, 4.35)
H13: at (-0.94, 1.23, -0.24); force (0.06, -0.05, -0.07)
H14: at (0.99, 1.81, 1.35); force (0.00, 0.01, 0.00)
H15: at (0.86, 0.18, 1.99); force (0.00, 0.00, 0.00)
H16: at (3.35, -0.21, -0.31); force (0.00, -0.01, -0.02)